Binding of pairs of molecules (calculated, isolated molecules, best geometry found, against the relaxed molecules far apart, ±0.4 kJ/mol)

pair            energy gained on contact (kJ/mol)  closest contact
CNC with C1CO1  16.8                               N···H 2.46 Å

17
CNC and C1CO1, energy gained on contact 16.8 kJ/mol
C -1.92 0.18 -0.41
N -1.24 -0.77 0.45
C -0.73 -0.12 1.65
H -2.33 -0.34 -1.28
H -1.19 0.91 -0.77
H -2.73 0.72 0.09
H -1.88 -1.50 0.72
H -0.27 -0.86 2.31
H -1.51 0.41 2.22
H 0.02 0.61 1.36
C 2.49 0.29 -0.43
C 1.49 -0.17 -1.39
O 1.43 1.15 -0.84
H 2.43 -0.04 0.60
H 3.47 0.58 -0.78
H 1.76 -0.21 -2.44
H 0.71 -0.83 -1.05